## Computed reaction thermochemistry (isolated molecules, 298.15 K, ±2 to 4 kJ/mol)

reaction,type,ΔH (kJ/mol),Gibbs energy of reaction (kJ/mol)
CCCNC(=O)C(N)CC + methane (C) ⇌ propane (CCC) + CCC(N)C(=O)NC,exchange of groups with methane,21,11
CCCNC(=O)C(N)CC + chlorine (ClCl) ⇌ CCC(Cl)NC(=O)C(N)CC + hydrogen chloride (Cl),chlorination of a saturated carbon,-134,-132
CCCNC(=O)C(N)CC + methane (C) ⇌ propane (CCC) + CCCNC(=O)CN,exchange of groups with methane,24,15
CCCNC(=O)C(N)CC + chlorine (ClCl) ⇌ CCCNC(=O)C(N)CCCl + hydrogen chloride (Cl),chlorination of a saturated carbon,-118,-115
CCCNC(=O)C(N)CC + water (O) ⇌ CCC(N)C(=O)O + CCCN,hydrolysis of the C(=O)-N bond,37,28
OCC1CCOC1 ⇌ O=CC1CCOC1 + hydrogen ([H][H]),loss of hydrogen from the alcohol,77,37
OCC1CCOC1 + chlorine (ClCl) ⇌ OCC1CCOC1Cl + hydrogen chloride (Cl),chlorination of a saturated carbon,-146,-146
OCC1CCOC1 ⇌ C=C1CCOC1 + water (O),loss of water,37,-12
OCC1CCOC1 + chlorine (ClCl) ⇌ OCC1COC(Cl)C1 + hydrogen chloride (Cl),chlorination of a saturated carbon,-144,-143
OCC1CCOC1 + methane (C) ⇌ CC1CCOC1 + methanol (CO),exchange of groups with methane,28,16
CC(=O)OCCC(C)[N+](=O)[O-] + methane (C) ⇌ CCCOC(C)=O + CC[N+](=O)[O-],exchange of groups with methane,27,11
CC(=O)OCCC(C)[N+](=O)[O-] + chlorine (ClCl) ⇌ CC(CCOC(=O)CCl)[N+](=O)[O-] + hydrogen chloride (Cl),chlorination of a saturated carbon,-97,-92
CC(=O)OCCC(C)[N+](=O)[O-] + chlorine (ClCl) ⇌ CC(=O)OCCC(CCl)[N+](=O)[O-] + hydrogen chloride (Cl),chlorination of a saturated carbon,-105,-105
CC(=O)OCCC(C)[N+](=O)[O-] + water (O) ⇌ acetic acid (CC(=O)O) + CC(CCO)[N+](=O)[O-],hydrolysis of the C(=O)-O bond,17,7
CC(=O)OCCC(C)[N+](=O)[O-] + methane (C) ⇌ CC(C)[N+](=O)[O-] + ethyl acetate (CCOC(C)=O),exchange of groups with methane,12,-3
CC(=O)OCCC(C)[N+](=O)[O-] + 3 hydrogen ([H][H]) ⇌ CC(=O)OCCC(C)N + 2 water (O),reduction of the nitro group with hydrogen,-432,-419
CC(=O)N1CCC(CO)CC1=O + methane (C) ⇌ ethane (CC) + O=CN1CCC(CO)CC1=O,exchange of groups with methane,25,18
CC(=O)N1CCC(CO)CC1=O ⇌ CC(=O)N1CCC(C=O)CC1=O + hydrogen ([H][H]),loss of hydrogen from the alcohol,76,37
CC(=O)N1CCC(CO)CC1=O + chlorine (ClCl) ⇌ CC(=O)N1CCC(C(O)Cl)CC1=O + hydrogen chloride (Cl),chlorination of a saturated carbon,-143,-141
CC(=O)N1CCC(CO)CC1=O + chlorine (ClCl) ⇌ CC(=O)N1CCC(CO)C(Cl)C1=O + hydrogen chloride (Cl),chlorination of a saturated carbon,-113,-113
CC(=O)N1CCC(CO)CC1=O ⇌ C=C1CCN(C(C)=O)C(=O)C1 + water (O),loss of water,31,-18
O=CC1C=CCCC1 + chlorine (ClCl) ⇌ O=CC1C=CCC(Cl)C1 + hydrogen chloride (Cl),chlorination of a saturated carbon,-132,-130
O=CC1C=CCCC1 + water (O) ⇌ O=CC1CCCC(O)C1,addition of water to the C=C bond,-46,4
O=CC1C=CCCC1 + hydrogen peroxide (OO) ⇌ O=C(O)C1C=CCCC1 + water (O),oxidation of the C(=O)-H group with hydrogen peroxide,-369,-363
O=CC1C=CCCC1 + methane (C) ⇌ formaldehyde (C=O) + CC1C=CCCC1,exchange of groups with methane,43,38
O=CC1C=CCCC1 + hydrogen cyanide (C#N) ⇌ N#CC(O)C1C=CCCC1,addition of hydrogen cyanide to the carbonyl group,-60,-13
O=CC1C=CCCC1 + hydrogen chloride (Cl) ⇌ O=CC1CCCC(Cl)C1,addition of hydrogen chloride to the C=C bond,-69,-23
O=CC1C=CCCC1 + hydrogen bromide (Br) ⇌ O=CC1CCCC(Br)C1,addition of hydrogen bromide to the C=C bond,-77,-31
O=CC1C=CCCC1 + hydrogen ([H][H]) ⇌ OCC1C=CCCC1,hydrogenation of the C=O bond,-73,-36
CC(=O)Oc1ccnc(Cc2ccccc2)n1 + nitric acid (O[N+](=O)[O-]) ⇌ CC(=O)Oc1nc(Cc2ccccc2)ncc1[N+](=O)[O-] + water (O),nitration of the aromatic ring with nitric acid,-101,-92
CC(=O)Oc1ccnc(Cc2ccccc2)n1 + chlorine (ClCl) ⇌ CC(=O)Oc1ccnc(C(Cl)c2ccccc2)n1 + hydrogen chloride (Cl),chlorination of a saturated carbon,-111,-108
CC(=O)Oc1ccnc(Cc2ccccc2)n1 + chlorine (ClCl) ⇌ CC(=O)Oc1nc(Cc2ccccc2)ncc1Cl + hydrogen chloride (Cl),chlorination of the aromatic ring,-111,-108
CC(=O)Oc1ccnc(Cc2ccccc2)n1 + water (O) ⇌ acetic acid (CC(=O)O) + Oc1ccnc(Cc2ccccc2)n1,hydrolysis of the C(=O)-O bond,-36,-42
CC(=O)Oc1ccnc(Cc2ccccc2)n1 + nitric acid (O[N+](=O)[O-]) ⇌ CC(=O)Oc1cc([N+](=O)[O-])nc(Cc2ccccc2)n1 + water (O),nitration of the aromatic ring with nitric acid,-111,-104
CC(=O)Oc1ccnc(Cc2ccccc2)n1 + chlorine (ClCl) ⇌ CC(=O)Oc1cc(Cl)nc(Cc2ccccc2)n1 + hydrogen chloride (Cl),chlorination of the aromatic ring,-127,-124
CC(=O)Oc1ccnc(Cc2ccccc2)n1 + methane (C) ⇌ CC(=O)Oc1ccnc(C)n1 + toluene (Cc1ccccc1),exchange of groups with methane,10,-7
CC(=O)Oc1ccnc(Cc2ccccc2)n1 + chlorine (ClCl) ⇌ O=C(CCl)Oc1ccnc(Cc2ccccc2)n1 + hydrogen chloride (Cl),chlorination of a saturated carbon,-98,-91
CC(=O)CSSCC(F)F + methanol (CO) ⇌ COC(C)(O)CSSCC(F)F,addition of methanol to the carbonyl group,-41,16
CC(=O)CSSCC(F)F + hydroxylamine (NO) ⇌ CC(CSSCC(F)F)=NO + water (O),oxime formation,-46,-40
CC(=O)CSSCC(F)F + chlorine (ClCl) ⇌ O=C(CCl)CSSCC(F)F + hydrogen chloride (Cl),chlorination of a saturated carbon,-101,-98
CC(=O)CSSCC(F)F + hydrogen cyanide (C#N) ⇌ CC(O)(C#N)CSSCC(F)F,addition of hydrogen cyanide to the carbonyl group,-47,4
CC(=O)CSSCC(F)F + methane (C) ⇌ CC(F)F + CSSCC(C)=O,exchange of groups with methane,2,-9
CC(=O)CSSCC(F)F + methane (C) ⇌ ethane (CC) + O=CCSSCC(F)F,exchange of groups with methane,42,39
CC(=O)CSSCC(F)F + hydrogen ([H][H]) ⇌ CC(O)CSSCC(F)F,hydrogenation of the C=O bond,-67,-29
CC(=O)CSSCC(F)F + chlorine (ClCl) ⇌ CC(=O)CSSC(Cl)C(F)F + hydrogen chloride (Cl),chlorination of a saturated carbon,-102,-97
O=[N+]([O-])c1ccc(C2OC2Cl)cc1 + chlorine (ClCl) ⇌ O=[N+]([O-])c1ccc(C2OC2Cl)c(Cl)c1 + hydrogen chloride (Cl),chlorination of the aromatic ring,-115,-111
O=[N+]([O-])c1ccc(C2OC2Cl)cc1 + 3 hydrogen ([H][H]) ⇌ Nc1ccc(C2OC2Cl)cc1 + 2 water (O),reduction of the nitro group with hydrogen,-463,-450
O=[N+]([O-])c1ccc(C2OC2Cl)cc1 + chlorine (ClCl) ⇌ O=[N+]([O-])c1ccc(C2OC2Cl)cc1Cl + hydrogen chloride (Cl),chlorination of the aromatic ring,-91,-89
O=[N+]([O-])c1ccc(C2OC2Cl)cc1 + nitric acid (O[N+](=O)[O-]) ⇌ O=[N+]([O-])c1ccc(C2OC2Cl)cc1[N+](=O)[O-] + water (O),nitration of the aromatic ring with nitric acid,-76,-69
O=[N+]([O-])c1ccc(C2OC2Cl)cc1 + chlorine (ClCl) ⇌ O=[N+]([O-])c1ccc(C2OC2(Cl)Cl)cc1 + hydrogen chloride (Cl),chlorination of a saturated carbon,-109,-105
O=[N+]([O-])c1ccc(C2OC2Cl)cc1 ⇌ O=[N+]([O-])c1ccc(C2=CO2)cc1 + hydrogen chloride (Cl),loss of hydrogen chloride,242,192
O=[N+]([O-])c1ccc(C2OC2Cl)cc1 + water (O) ⇌ O=[N+]([O-])c1ccc(C(O)C(O)Cl)cc1,opening of the epoxide with water,-105,-58
O=[N+]([O-])c1ccc(C2OC2Cl)cc1 + chlorine (ClCl) ⇌ O=[N+]([O-])c1ccc(C2(Cl)OC2Cl)cc1 + hydrogen chloride (Cl),chlorination of a saturated carbon,-119,-114